Computed positions (Å) and forces (kcal/mol/Å, ±0.2), one bond to hydrogen stretched or pressed. Atoms in the order of the SMILES, hydrogens last

molecule,bond,relaxed length (Å),length (Å),"force on H, away from its neighbour (kcal/mol/Å)",energy above the relaxed shape (kcal/mol)
[N-]=[N+]=NC(=O)CCC(=O)O,C7–H13,1.091,0.960,146.3,8.4
C[S@](=O)[C@H](F)CC1CC1,C6–H14,1.092,1.201,-60.1,3.6
C=C[C@H](C)C[C@H](C=C)[N+](=O)[O-],C1–H13,1.080,0.994,90.5,3.6
C=CC[C@H]1C=C(C2CCC2)C1,C8–H20,1.087,0.956,149.1,8.6

[N-]=[N+]=NC(=O)CCC(=O)O:

atom,x (Å),y (Å),z (Å),Fx (kcal/mol/Å),Fy (kcal/mol/Å),Fz (kcal/mol/Å)
N1,-4.237,-0.929,0.386,-1.0,-0.7,0.5
N2,-3.346,-0.395,-0.038,0.3,0.4,-0.1
N3,-2.420,0.278,-0.541,1.0,0.0,-0.2
C4,-1.154,-0.340,-0.346,-0.3,0.8,-0.4
O5,-1.002,-1.390,0.226,-0.2,-0.2,0.0
C6,-0.051,0.467,-0.974,-1.8,-2.1,0.7
C7,1.310,-0.004,-0.511,-100.4,-62.6,72.4
C8,1.526,0.298,0.947,-3.2,-1.0,1.8
O9,0.785,0.945,1.640,1.0,-0.1,-0.1
O10,2.677,-0.231,1.399,0.0,0.2,0.4
H11,-0.215,1.516,-0.737,0.0,0.5,0.2
H12,-0.148,0.362,-2.056,0.2,0.1,0.3
H13,2.009,0.429,-1.006,106.1,66.1,-76.1
H14,1.431,-1.075,-0.654,-1.8,-1.4,1.3
H15,2.739,0.009,2.333,0.2,-0.1,-0.6

C[S@](=O)[C@H](F)CC1CC1:

atom,x (Å),y (Å),z (Å),Fx (kcal/mol/Å),Fy (kcal/mol/Å),Fz (kcal/mol/Å)
C1,-1.276,-2.541,1.482,0.6,-0.1,-0.2
S2,-0.083,-1.267,1.069,0.1,0.6,1.1
O3,0.055,-0.393,2.263,0.1,-0.8,-0.5
C4,-1.211,-0.346,-0.042,-0.3,1.1,2.3
F5,-1.443,-1.148,-1.146,0.4,0.5,-0.2
C6,-0.618,0.978,-0.450,7.4,29.2,43.4
C7,0.687,0.859,-1.188,0.5,1.6,2.2
C8,1.609,2.044,-1.209,-0.3,0.0,0.4
C9,1.973,0.826,-0.407,0.2,-0.1,0.0
H10,-2.130,-2.074,1.968,-0.2,0.0,0.1
H11,-0.784,-3.228,2.166,0.0,0.0,0.1
H12,-1.567,-3.060,0.571,-0.2,0.0,0.0
H13,-2.152,-0.221,0.498,0.1,0.0,-0.3
H14,-0.465,1.623,0.551,-8.2,-32.9,-49.6
H15,-1.362,1.493,-1.061,0.2,1.2,1.8
H16,0.656,0.261,-2.089,-0.5,0.0,0.3
H17,2.162,2.242,-2.113,0.2,0.0,-0.4
H18,1.294,2.923,-0.666,0.1,-0.2,-0.3
H19,1.899,0.891,0.669,0.0,0.0,-0.1
H20,2.771,0.199,-0.774,0.0,-0.1,-0.2

C=C[C@H](C)C[C@H](C=C)[N+](=O)[O-]:

atom,x (Å),y (Å),z (Å),Fx (kcal/mol/Å),Fy (kcal/mol/Å),Fz (kcal/mol/Å)
C1,0.412,-0.481,2.558,-10.1,62.8,-58.8
C2,-0.604,-0.501,1.697,0.0,2.5,-1.5
C3,-0.870,0.552,0.663,-0.2,-0.4,0.0
C4,-2.221,1.220,0.913,0.1,-0.4,0.5
C5,-0.849,-0.046,-0.745,0.3,0.2,-0.5
C6,0.514,-0.625,-1.113,-0.6,-0.9,0.1
C7,1.579,0.413,-1.249,0.6,0.5,0.3
C8,2.704,0.383,-0.537,-0.4,-0.3,-0.1
N9,0.352,-1.339,-2.434,0.0,1.1,0.1
O10,0.430,-2.556,-2.430,-0.1,-0.8,-0.1
O11,0.128,-0.649,-3.417,0.1,0.0,0.0
H12,1.134,0.325,2.551,-0.6,1.1,-1.2
H13,0.535,-1.201,3.232,11.1,-65.6,61.4
H14,-1.313,-1.324,1.728,0.0,-0.3,0.1
H15,-0.084,1.308,0.733,0.1,0.0,0.1
H16,-2.247,1.684,1.897,-0.1,-0.1,-0.2
H17,-3.025,0.484,0.864,-0.1,0.1,0.0
H18,-2.419,1.985,0.163,-0.2,0.3,-0.3
H19,-1.600,-0.838,-0.811,-0.1,-0.1,0.0
H20,-1.112,0.717,-1.479,0.0,-0.3,0.2
H21,0.812,-1.405,-0.417,0.1,0.4,-0.1
H22,1.382,1.212,-1.953,0.0,-0.1,-0.1
H23,3.449,1.158,-0.639,0.2,0.2,0.0
H24,2.903,-0.415,0.164,-0.1,0.0,0.0

C=CC[C@H]1C=C(C2CCC2)C1:

atom,x (Å),y (Å),z (Å),Fx (kcal/mol/Å),Fy (kcal/mol/Å),Fz (kcal/mol/Å)
C1,0.248,-4.254,1.111,0.5,-0.3,-0.6
C2,-0.552,-3.343,1.661,-0.7,0.9,0.0
C3,-1.232,-2.243,0.907,0.2,-0.4,0.6
C4,-0.708,-0.872,1.315,-0.4,-0.1,-0.2
C5,0.690,-0.516,0.857,0.2,0.7,-0.6
C6,0.290,0.519,0.099,0.1,-0.6,0.8
C7,0.964,1.525,-0.745,-1.0,1.5,0.2
C8,0.412,1.803,-2.169,-61.8,68.6,109.2
C9,0.744,3.295,-1.960,-1.7,-0.2,1.2
C10,0.726,3.029,-0.441,1.6,1.1,1.1
C11,-1.181,0.327,0.430,-0.1,-0.1,-0.1
H12,0.732,-5.013,1.709,0.2,-0.3,0.0
H13,0.438,-4.262,0.045,-0.2,0.1,0.4
H14,-0.713,-3.362,2.735,0.0,0.0,-0.1
H15,-1.075,-2.381,-0.166,0.1,0.1,-0.2
H16,-2.310,-2.279,1.091,0.2,0.0,-0.1
H17,-0.882,-0.706,2.381,-0.1,-0.1,0.2
H18,1.658,-0.949,1.070,0.1,-0.2,0.0
H19,2.035,1.321,-0.793,-0.1,-0.1,-0.1
H20,0.817,1.338,-2.900,64.4,-71.9,-113.7
H21,-0.666,1.642,-2.192,-1.0,1.3,1.8
H22,1.750,3.526,-2.307,0.4,-0.2,-0.3
H23,0.052,4.033,-2.359,0.1,0.2,0.2
H24,1.453,3.537,0.189,-0.3,-0.1,-0.1
H25,-0.272,3.177,-0.030,-0.4,0.0,0.1
H26,-1.660,1.143,0.972,0.0,0.2,0.1
H27,-1.815,0.031,-0.407,0.0,0.0,0.1